## Conformers of CC[C@H]1O[C@H]2CNCC[C@@]23CCC[C@H]3S1, computed (gas phase, atoms numbered as in the SMILES, hydrogens last, ±0.4 kJ/mol)

conformer	shape	ΔE (kJ/mol)
1	C1-C2-C3-O4 61°; C2 on C3 equatorial; C6 on C5 equatorial; C9 on C10 equatorial; C11 on C10 axial; C13 on C14 equatorial; O4 on C5 equatorial; C11 on C10 axial; C14 on C10 equatorial	0.00
2	C1-C2-C3-O4 173°; C2 on C3 equatorial; C6 on C5 equatorial; C9 on C10 equatorial; C11 on C10 axial; C13 on C14 equatorial; O4 on C5 equatorial; C11 on C10 axial; C14 on C10 equatorial	1.32
3	C1-C2-C3-O4 -58°; C2 on C3 equatorial; C6 on C5 equatorial; C9 on C10 equatorial; C11 on C10 axial; C13 on C14 equatorial; O4 on C5 equatorial; C11 on C10 axial; C14 on C10 equatorial	1.90
4	C1-C2-C3-O4 61°	21.14